## Geometry (computed, isolated molecules, Å, at the energy minimum)

### C=C[C@H](O/C=C\[SiH3])S(C)(=O)=O, C6H12O3SSi

Rotational constants (GHz): 1.275, 0.550, 0.467

23
C=C[C@H](O/C=C\[SiH3])S(C)(=O)=O C6H12O3SSi
C 1.2110 -1.0992 1.5733
S 1.1193 -1.5290 -1.1253
H 1.5062 1.6874 -1.1232
H -2.7423 1.0746 -0.5123
H -0.3931 -0.0101 2.3939
H 1.9306 -1.8972 1.6944
C -0.4508 2.5441 -0.8781
C 0.5234 1.6598 -0.6701
H -2.9908 3.4623 -0.5195
H 0.3117 -1.3631 3.4468
H -1.2091 -1.2279 -1.0427
C 0.3236 -0.8077 2.5212
O 1.2370 -0.7504 -2.3242
O 0.3019 0.6105 0.1867
H 2.2942 0.0400 0.1098
H -0.7028 -2.7530 -1.8297
H -0.2171 3.3657 -1.5405
C 1.2920 -0.3742 0.2707
H -2.0269 2.3482 1.3771
Si -2.1203 2.3496 -0.0967
H -0.6648 -2.6204 -0.0456
O 2.0141 -2.6227 -0.8820
C -0.5471 -2.0873 -0.9841

### NS(=O)(=O)[C@H]1CC[C@H]2CCNC[C@H]2[C@@H]1OC(F)(F)F, C10H17F3N2O3S

Rotational constants (GHz): 0.445, 0.345, 0.226

36
NS(=O)(=O)[C@H]1CC[C@H]2CCNC[C@H]2[C@@H]1OC(F)(F)F C10H17F3N2O3S
H -0.9195 2.1242 -0.4746
H 1.4460 -3.6929 -0.5436
H 0.6653 -0.1002 0.8714
H 1.0040 2.3034 -2.0169
C 0.0763 0.3945 -2.4275
F 0.0152 1.0347 3.4743
C -1.0149 -0.6603 -0.4191
H 0.4161 -2.5125 1.1781
F -0.2085 -1.0046 2.8672
H -0.8537 0.8677 -2.7550
C 0.0202 1.6217 -0.2372
H 1.4602 -2.0184 -2.4320
C -0.2697 0.3151 0.4958
N -0.1842 -2.8757 0.4504
C -0.8145 0.1876 2.8438
H 1.8000 0.9488 -1.2435
H -0.0579 -3.6771 -1.4512
H -0.0652 4.4430 1.7535
H -0.0279 3.0504 2.7155
H -1.9662 -0.1730 -0.6616
C 0.8235 1.3557 -1.5152
N -0.1054 3.4351 1.7861
H -0.9270 -1.4902 -2.3710
H -2.0310 -2.5327 -0.4038
C 0.5706 -3.0880 -0.7765
F -1.9176 0.1075 3.5718
H 0.6702 0.2033 -3.3231
S 0.9714 2.7907 0.7371
H -1.8380 -1.8607 1.2008
C -0.2517 -0.9167 -1.7267
C -1.3302 -2.0054 0.2497
O 1.3471 3.8599 -0.1347
O -1.1489 0.5983 1.6192
O 1.9564 2.0297 1.4415
H 1.7134 -1.2693 -0.8650
C 0.9760 -1.7940 -1.4783

### NS(=O)(=O)[C@H]1CC[C@H]2CCNC[C@@H]2[C@H]1OC(F)(F)F, C10H17F3N2O3S

Rotational constants (GHz): 0.453, 0.296, 0.208

36
NS(=O)(=O)[C@H]1CC[C@H]2CCNC[C@@H]2[C@H]1OC(F)(F)F C10H17F3N2O3S
H -0.3855 -1.8453 -3.2545
H 0.0706 1.8080 0.4703
H 3.2847 -0.0500 3.5213
H -1.4923 -2.2112 -1.9294
O -0.2336 0.4702 2.0095
H -2.4230 1.3998 -0.2091
H -1.4441 0.3557 -3.5672
H 1.6934 0.5109 3.6669
H -1.3394 -0.7863 0.2266
C 0.9917 -1.7434 -0.8650
H 1.1698 -1.6504 1.3060
H -3.4428 0.7684 -2.1952
N 2.4032 0.1255 3.0614
C 0.1215 0.7313 0.6255
H 0.4701 -2.6796 -0.6578
C -1.2830 1.1153 2.5298
F -2.4556 0.6080 2.1299
H -1.2661 1.7051 -1.5136
H 0.5475 0.0315 -1.9993
S 2.6431 1.0142 1.7072
O 3.9869 0.7383 1.3051
F -1.2210 0.9887 3.8491
H -2.6792 -0.9103 -3.6368
O 2.1928 2.3588 1.8879
C -1.8219 0.9163 -0.9775
C 1.6653 -1.2429 0.4260
C -0.9575 -1.4039 -2.4356
C 1.5677 0.2731 0.4911
H 2.7082 -1.5511 0.4710
H 1.7454 -1.9657 -1.6218
H 1.9697 0.7136 -0.4253
F -1.3052 2.4142 2.2323
N -2.7027 0.1688 -1.8587
C -0.0064 -0.7381 -1.4465
C -0.8013 -0.0268 -0.3466
C -1.9710 -0.4108 -2.9770

### NS(=O)(=O)[C@H]1CC[C@H]2CCNC[C@@H]2[C@@H]1OC(F)(F)F, C10H17F3N2O3S

Rotational constants (GHz): 0.368, 0.339, 0.221

36
NS(=O)(=O)[C@H]1CC[C@H]2CCNC[C@@H]2[C@@H]1OC(F)(F)F C10H17F3N2O3S
H 2.1276 -1.3487 0.0252
F -1.2274 3.0346 -1.8735
S 2.4189 1.7092 -0.0103
O 3.5363 1.8849 -0.8821
C -1.7047 -0.3545 1.2949
H 0.9835 1.8746 -1.7765
O 2.5324 0.9413 1.1908
H 0.4057 -0.1139 1.4097
H -1.9190 0.5510 1.8651
C -1.4871 -2.7427 1.4842
H -2.5551 -1.5270 2.7206
C 1.3785 -1.4275 -0.7658
F -2.6556 2.3987 -0.4055
H -0.7458 -1.6467 -0.9391
C -1.9887 1.9962 -1.4952
H -2.4801 -0.4566 0.5220
F -2.8678 1.7587 -2.4522
C 1.4717 -0.2275 -1.7020
O -1.2798 0.8855 -1.2858
N -1.6849 -1.4913 2.2078
N 1.8542 3.1916 0.4329
H -2.2644 -2.9019 0.7200
H 0.0300 -3.6476 0.2519
C -0.0059 -1.5276 -0.1372
H 1.5962 -2.3372 -1.3280
H 0.6491 -2.6517 1.5719
H 0.7726 -0.3647 -2.5294
C -0.1275 -2.7196 0.8057
H 2.4673 -0.1296 -2.1328
H 1.9065 3.3032 1.4353
H -0.4189 1.8895 0.3148
C 1.0831 1.0902 -1.0248
C -0.2431 0.9841 -0.2668
H -1.5446 -3.5671 2.1939
C -0.3422 -0.2427 0.6230
H 2.3291 3.9326 -0.0627

### NS(=O)(=O)[C@H]1CC[C@@H]2CCNC[C@H]2[C@@H]1OC(F)(F)F, C10H17F3N2O3S

Rotational constants (GHz): 0.474, 0.295, 0.199

36
NS(=O)(=O)[C@H]1CC[C@@H]2CCNC[C@H]2[C@@H]1OC(F)(F)F C10H17F3N2O3S
H 2.0081 -1.2924 0.8255
H 1.9897 0.5160 -2.7230
C -1.0336 1.9063 -0.2490
C -0.6028 -0.4819 0.4150
C 1.1837 0.8538 -0.7621
F 0.0726 -2.7726 2.0336
H 2.4969 -1.9747 -1.9644
H -2.5959 0.2877 3.0907
N -2.4981 1.0495 2.4351
H 0.5796 2.8468 -1.3145
N 2.7798 -1.5868 -1.0728
S -3.1202 0.6620 0.9603
H -0.2453 -0.1966 1.4078
O -1.1960 -1.7992 0.4766
C 1.6374 -1.5472 -0.1725
O -3.8305 1.8147 0.5017
H -0.6885 2.2651 0.7246
F -1.8663 -3.5554 1.5217
H 3.8128 0.0385 -0.3234
C 0.1358 1.8542 -1.2188
H 4.1853 -0.3631 -1.9920
H -2.0656 0.1596 -1.0127
H -2.9046 1.9113 2.7694
C -1.6545 0.5209 -0.0651
C 0.5604 -0.5333 -0.5776
C 2.3615 0.7770 -1.7265
H 2.8368 1.7576 -1.8067
H 0.1413 -0.8501 -1.5417
C -1.1695 -2.4451 1.6444
C 3.3704 -0.2714 -1.2748
H 1.2162 -2.5468 -0.1128
H 1.5667 1.1771 0.2163
H -1.8020 2.5931 -0.5953
F -1.6803 -1.7337 2.6629
O -3.7598 -0.6088 1.0330
H -0.2215 1.5680 -2.2129

### CC/C(Nc1nnns1)=C(/C[C@H]1CCCC[C@@H]1CN)C(F)F, C14H23F2N5S

Rotational constants (GHz): 0.316, 0.201, 0.137

45
CC/C(Nc1nnns1)=C(/C[C@H]1CCCC[C@@H]1CN)C(F)F C14H23F2N5S
H 1.4848 1.7111 -1.8571
H -1.3657 -1.1730 5.3818
C 0.3739 -0.5747 1.4829
H -0.6632 0.4735 -4.6973
H -2.4865 -0.7764 3.2422
F 1.4822 -2.5186 0.7698
H 3.5873 0.6811 -2.6992
H 2.9178 -1.6313 -1.0448
H 3.4411 0.7103 -0.9543
C -1.2606 0.0132 -2.6723
H 1.7362 0.8779 -4.1552
H -1.4529 -0.2156 -0.5412
C -0.8196 -0.6720 4.5846
N -1.3037 1.0588 1.8994
H -0.9400 1.3891 -1.0538
C -0.7589 -0.2268 2.1198
H 2.1476 0.0595 0.5458
H -2.3013 0.3120 -2.8068
C 0.6460 -0.0681 -1.0106
H 4.2053 -1.4202 -2.0058
H -1.2128 -1.0668 -2.8408
H -0.4787 1.8014 -3.5640
H 0.5240 -2.5036 2.5078
H 1.2357 -0.7272 -3.6526
F 2.2403 -1.5072 2.5433
S -3.8988 0.2476 1.4032
C -0.8135 0.3168 -1.2483
C 3.0352 0.2502 -1.8625
C -1.4232 -1.0116 3.2214
N -2.9147 2.5439 1.1299
C 1.0886 -1.8240 1.8778
N -4.8808 1.5216 0.8422
C -2.5792 1.3270 1.5162
H -0.8649 0.4014 4.7632
H 0.2246 -0.9778 4.6338
H -0.6645 1.7799 1.6033
C -0.3624 0.7190 -3.6778
C 1.0947 0.3379 -3.4549
N -4.2100 2.5990 0.7697
C 1.0792 0.2444 0.4332
N 3.2242 -1.1995 -1.9073
C 1.5621 0.6284 -2.0281
H 0.9493 1.3166 0.6070
H -1.3580 -2.0801 3.0266
H 0.7340 -1.1469 -1.1700